# Calculated dissociation curves of hydronium, [OH3+] and water, O, H···O (isolated molecules, molecules kept rigid in the shapes that they have in contact, zero with the same shapes far apart, from a machine-learned potential, ±0.1 kcal/mol)

{"distance_angstrom": 0.80, "energy_kcal_per_mol": 15.2}
{"distance_angstrom": 1.00, "energy_kcal_per_mol": -41.7}
{"distance_angstrom": 1.20, "energy_kcal_per_mol": -51.3}
{"distance_angstrom": 1.40, "energy_kcal_per_mol": -47.3}
{"distance_angstrom": 1.60, "energy_kcal_per_mol": -39.9}
{"distance_angstrom": 1.90, "energy_kcal_per_mol": -29.3}
{"distance_angstrom": 2.20, "energy_kcal_per_mol": -21.3}
{"distance_angstrom": 2.70, "energy_kcal_per_mol": -13.2}
{"distance_angstrom": 3.20, "energy_kcal_per_mol": -8.9}
{"distance_angstrom": 4.20, "energy_kcal_per_mol": -4.9}
{"distance_angstrom": 5.20, "energy_kcal_per_mol": -3.2}
{"distance_angstrom": 7.20, "energy_kcal_per_mol": -1.6}